Conformers of O=[N+]([O-])/C(=C/C1CC1)C1CC1, calculated (gas phase, atoms numbered as in the SMILES, hydrogens last, ±0.1 kcal/mol)

{"conformer": "1", "shape": "O1-N2-C4-C5 164°; C4-C5-C6-C7 150°; N2-C4-C9-C10 -66°", "energy_above_the_lowest_kcal_per_mol": 0.00}
{"conformer": "2", "shape": "O1-N2-C4-C5 165°; C4-C5-C6-C7 41°; N2-C4-C9-C10 -140°", "energy_above_the_lowest_kcal_per_mol": 3.01}